Electron affinities of radicals (calculated, gas phase, 298.15 K, machine-learned potential, ±2 kJ/mol)

radical,anion,electron affinity (kJ/mol)
C#CCC1CC[C](C(C)=O)C1,C#CCC1CC[C-](C(C)=O)C1,148.1
C#CCC1CCC(C([CH2])=O)C1,C#CCC1CCC(C([CH2-])=O)C1,193.3
COC(=O)c1cccc(NC(=O)[CH]OC(C)=O)c1,COC(=O)c1cccc(NC(=O)[CH-]OC(C)=O)c1,195.4
[CH2]C(=O)OCC(=O)Nc1cccc(C(=O)OC)c1,[CH2-]C(=O)OCC(=O)Nc1cccc(C(=O)OC)c1,255.3
[CH2]S(=O)(=O)OCCOc1ccccc1,[CH2-]S(=O)(=O)OCCOc1ccccc1,257.5
CC(C)(C)C1=CC(F)=N[N]1,CC(C)(C)c1cc(F)n[n-]1,288.0
[C]#CCC1CCC(C(C)=O)C1,[C-]#CCC1CCC(C(C)=O)C1,309.2
COC(=O)c1cccc([N]C(=O)COC(C)=O)c1,COC(=O)c1cccc([N-]C(=O)COC(C)=O)c1,309.2
[C]#CC(C)CBr,[C-]#CC(C)CBr,316.7